Calculated effects of one substituent (gas phase, 298.15 K, ±0.4 kcal/mol)

**Bond dissociation enthalpy**

substituent: molecule, product, bond dissociation enthalpy (kcal/mol)
- amino: Nc1ccc(O)o1, Nc1c[c]c(O)o1 + [H], 118.1
- ethyl: CCc1ccc(O)o1, CCc1c[c]c(O)o1 + [H], 121.4
- oxiranyl: Oc1ccc(C2CO2)o1, Oc1[c]cc(C2CO2)o1 + [H], 121.8
- 4-nitrophenyl: O=[N+]([O-])c1ccc(-c2ccc(O)o2)cc1, O=[N+]([O-])c1ccc(-c2c[c]c(O)o2)cc1 + [H], 121.9
- formyl: O=Cc1ccc(O)o1, O=Cc1c[c]c(O)o1 + [H], 122.0

- vinyl: C=CCC(N)CC#N, [CH2]C=C + N#CC[CH]N, 69.6
- acetamido: CC(=O)NCC(N)CC#N, [CH2]NC(C)=O + N#CC[CH]N, 78.5
- carboxy: N#CCC(N)CC(=O)O, N#CC[CH]N + [CH2]C(=O)O, 80.4
- methyl: CCC(N)CC#N, [CH2]C + N#CC[CH]N, 82.8
- ethyl: CCCC(N)CC#N, [CH2]CC + N#CC[CH]N, 83.1

**Proton affinity**

substituent: molecule, product, proton affinity (kcal/mol)
- fluoro: CC(=O)Oc1ccc2ccc(F)nc2c1, CC(=O)Oc1ccc2ccc(F)[nH+]c2c1, 219.5
- carbamoyl: CC(=O)Oc1ccc2ccc(C(N)=O)nc2c1, CC(=O)Oc1ccc2ccc(C(N)=O)[nH+]c2c1, 226.8
- amino: CC(=O)Oc1ccc2ccc(N)nc2c1, CC(=O)Oc1ccc2ccc(N)[nH+]c2c1, 233.1
- ethyl: CCc1ccc2ccc(OC(C)=O)cc2n1, CCc1ccc2ccc(OC(C)=O)cc2[nH+]1, 233.8
- aminomethyl: CC(=O)Oc1ccc2ccc(CN)nc2c1, CC(=O)Oc1ccc2ccc(CN)[nH+]c2c1, 239.6